Calculated bond strengths (gas phase, 298.15 K, some bonds left out, ±0.02 eV)

OC1CN(F)CCO1

bond,radicals formed,bond dissociation enthalpy (eV)
F-N,OC1C[N]CCO1 + [F],3.090
C-H,O[C]1CN(F)CCO1 + [H],4.143
C-H,OC1CN(F)C[CH]O1 + [H],4.208
C-O,[OH] + FN1C[CH]OCC1,4.295
O-H,[O]C1CN(F)CCO1 + [H],4.541

C=CC(O)CCF

bond,radicals formed,bond dissociation enthalpy (eV)
C-C,C=C[CH]O + [CH2]CF,3.153
C-H,C=C[C](O)CCF + [H],3.444
C-O,C=C[CH]CCF + [OH],3.564
C-C,[CH2]C(O)C=C + [CH2]F,4.061
C-C,[CH]=C + O[CH]CCF,4.179
C-H,C=CC(O)C[CH]F + [H],4.334
C-H,C=CC(O)[CH]CF + [H],4.428
O-H,C=CC([O])CCF + [H],4.632
C-H,C=[C]C(O)CCF + [H],4.737
C-H,[CH]=CC(O)CCF + [H],4.837
C-F,[CH2]CC(O)C=C + [F],4.927

CN(C)COCN(C)C

bond,radicals formed,bond dissociation enthalpy (eV)
C-N,[CH3] + C[N]COCN(C)C,3.456
C-N,C[N]C + [CH2]OCN(C)C,3.458
C-O,[CH2]N(C)C + CN(C)C[O],3.491
C-H,[CH2]N(C)COCN(C)C + [H],3.999
C-H,CN(C)[CH]OCN(C)C + [H],4.030

CN(C)N=O

bond,radicals formed,bond dissociation enthalpy (eV)
N-N,C[N]C + [N]=O,1.991
C-N,[CH3] + C[N]N=O,2.961
C-H,[CH2]N(C)N=O + [H],3.889

CC(N)(C#N)CF

bond,radicals formed,bond dissociation enthalpy (eV)
C-C,[CH3] + N#C[C](N)CF,3.239
C-C,C[C](N)C#N + [CH2]F,3.258
C-N,C[C](C#N)CF + [NH2],3.429
C-H,CC(N)(C#N)[CH]F + [H],4.435
C-H,[CH2]C(N)(C#N)CF + [H],4.492
N-H,CC([NH])(C#N)CF + [H],4.519
C-C,C[C](N)CF + [C]#N,4.765
C-F,[CH2]C(C)(N)C#N + [F],4.917

CC(=O)C1CCCCS1

bond,radicals formed,bond dissociation enthalpy (eV)
C-C,C[C]=O + [CH]1CCCCS1,3.315
C-C,[CH3] + O=[C]C1CCCCS1,3.674
C-H,CC(=O)C1CCC[CH]S1 + [H],4.093
C-H,[CH2]C(=O)C1CCCCS1 + [H],4.159
C-H,CC(=O)C1[CH]CCCS1 + [H],4.253
C-H,CC(=O)C1CC[CH]CS1 + [H],4.265
C-H,CC(=O)C1C[CH]CCS1 + [H],4.289

O=C1CC([N+](=O)[O-])CO1

bond,radicals formed,bond dissociation enthalpy (eV)
C-N,O=C1C[CH]CO1 + O=[N+][O-],2.486
C-H,O=C1C[C]([N+](=O)[O-])CO1 + [H],4.123
C-H,O=C1CC([N+](=O)[O-])[CH]O1 + [H],4.159
C-H,O=C1[CH]C([N+](=O)[O-])CO1 + [H],4.233

COCCC(O)CO

bond,radicals formed,bond dissociation enthalpy (eV)
C-C,COCC[CH]O + [CH2]O,3.656
C-O,[CH3] + [O]CCC(O)CO,3.709
C-O,C[O] + [CH2]CC(O)CO,3.810
C-C,[CH2]COC + O[CH]CO,3.868
C-C,[CH2]OC + [CH2]C(O)CO,3.871
C-H,COCC[C](O)CO + [H],4.064
C-H,COCCC(O)[CH]O + [H],4.122
C-H,CO[CH]CC(O)CO + [H],4.157
C-O,[CH2]C(O)CCOC + [OH],4.205
C-O,COCC[CH]CO + [OH],4.214
C-H,[CH2]OCCC(O)CO + [H],4.214
C-H,COC[CH]C(O)CO + [H],4.350
O-H,COCCC(O)C[O] + [H],4.599
O-H,COCCC([O])CO + [H],4.715